Conformers, calculated (isolated molecules, atoms numbered as in the SMILES, hydrogens last, ±0.1 kcal/mol)

C#CC[C@@H]1CC[C@@H](OC(C)=O)C1:

conformer: shape | energy above the lowest (kcal/mol)
- 1: C2-C3-C4-C5 59°; C6-C7-O8-C9 -82°; C7-O8-C9-C10 180° | 0.00
- 2: C2-C3-C4-C5 -179°; C6-C7-O8-C9 -78°; C7-O8-C9-C10 180° | 0.35
- 3: C2-C3-C4-C5 -63°; C6-C7-O8-C9 -78°; C7-O8-C9-C10 179° | 0.41
- 4: C2-C3-C4-C5 -63°; C6-C7-O8-C9 -165°; C7-O8-C9-C10 -179° | 0.47
- 5: C2-C3-C4-C5 -64°; C6-C7-O8-C9 -166°; C7-O8-C9-C10 179° | 0.54

C[S@@](=O)c1ccnc(C=O)n1:

- 1: C1-S2-C4-C5 -122°; N7-C8-C9-O10 176° | 0.00
- 2: C1-S2-C4-C5 -118°; N7-C8-C9-O10 2° | 0.76

C#Cc1c[nH]c2cc(C(C)C)ccc12:

conformer: shape; energy above the lowest (kcal/mol)
- 1: C7-C8-C9-C10 118°; 0.00
- 2: C7-C8-C9-C10 -62°; 0.26

CC(=O)C[C@@H]1C[C@@H]1NC(C)=O:

conformer: shape | energy above the lowest (kcal/mol)
- 1: C1-C2-C4-C5 100°; C2-C4-C5-C6 148°; C6-C7-N8-C9 76°; C7-N8-C9-C10 174°; hydrogen bond N8-H···O3 2.09 Å | 0.00
- 2: C1-C2-C4-C5 140°; C2-C4-C5-C6 146°; C6-C7-N8-C9 66°; C7-N8-C9-C10 176°; hydrogen bond N8-H···O3 2.16 Å | 0.28
- 3: C1-C2-C4-C5 -150°; C2-C4-C5-C6 176°; C6-C7-N8-C9 -140°; C7-N8-C9-C10 -172° | 1.07
- 4: C1-C2-C4-C5 -178°; C2-C4-C5-C6 -87°; C6-C7-N8-C9 -144°; C7-N8-C9-C10 -173° | 1.46